Computed reaction enthalpies from bond strengths (isolated molecules, 298.15 K, bond dissociation enthalpies in kJ/mol, machine-learned potential, ±2 kJ/mol)

CCCCCOC(C)=O + hydrogen sulfide (S) → CC(=O)OCCCCCS + hydrogen ([H][H]): ΔH 52 kJ/mol
  broken: C-H in CCCCCOC(C)=O 424, S-H in hydrogen sulfide (S) 380
  formed: C-S in CC(=O)OCCCCCS 317, H-H in hydrogen ([H][H]) 435

CC#CCC(=O)C(C)=O + hydrogen fluoride (F) → fluoromethane (CF) + C#CCC(=O)C(C)=O: ΔH 77 kJ/mol
  broken: C-C in CC#CCC(=O)C(C)=O 528, F-H in hydrogen fluoride (F) 570
  formed: C-F in fluoromethane (CF) 461, C-H in C#CCC(=O)C(C)=O 560